# Conformers (computed, gas phase, atoms numbered as in the SMILES, hydrogens last, ±0.4 kJ/mol)

## C#CC(=O)CC(=O)CC(=O)O

conformer: shape | energy above the lowest (kJ/mol)
- 1: C2-C3-C5-C6 175°; C3-C5-C6-O7 137°; C5-C6-C8-C9 -39°; C6-C8-C9-O10 0°; C8-C9-O11-H17 180° | 0.00
- 2: C2-C3-C5-C6 179°; C3-C5-C6-O7 136°; C5-C6-C8-C9 -37°; C6-C8-C9-O10 -4°; C8-C9-O11-H17 179° | 0.01
- 3: C2-C3-C5-C6 176°; C3-C5-C6-O7 -121°; C5-C6-C8-C9 55°; C6-C8-C9-O10 -13°; C8-C9-O11-H17 179° | 0.73
- 4: C2-C3-C5-C6 -176°; C3-C5-C6-O7 116°; C5-C6-C8-C9 -61°; C6-C8-C9-O10 17°; C8-C9-O11-H17 -179° | 0.82
- 5: C2-C3-C5-C6 178°; C3-C5-C6-O7 114°; C5-C6-C8-C9 -153°; C6-C8-C9-O10 155°; C8-C9-O11-H17 8°; hydrogen bond O11-H···O7 1.78 Å | 5.99

## C#CC(=O)CC(=O)F

- 1: C2-C3-C5-C6 -175°; C3-C5-C6-O7 -107° | 0.00
- 2: C2-C3-C5-C6 69°; C3-C5-C6-O7 5° | 0.33
- 3: C2-C3-C5-C6 50°; C3-C5-C6-O7 -124° | 1.73

## C#CC(=O)CC(=O)c1ccc(OC)cc1

- 1: C2-C3-C5-C6 -60°; C3-C5-C6-O7 109°; C5-C6-C8-C9 179°; C10-C11-O12-C13 -180° | 0.00
- 2: C2-C3-C5-C6 62°; C3-C5-C6-O7 -108°; C5-C6-C8-C9 -1°; C10-C11-O12-C13 0° | 0.02
- 3: C2-C3-C5-C6 57°; C3-C5-C6-O7 -111°; C5-C6-C8-C9 2°; C10-C11-O12-C13 0° | 0.06
- 4: C2-C3-C5-C6 -63°; C3-C5-C6-O7 107°; C5-C6-C8-C9 180°; C10-C11-O12-C13 0° | 1.00